Computed positions (bohr), displacements from the relaxed shape (bohr), forces (hartree/bohr, ±0.00018) and work on the way back, half of force times distance (hartree), distorted molecules. Atoms in the order of the SMILES, hydrogens last

## CS/C=C\[C@H]1C[C@H]1S(C)(=O)=O

23
positions, displacements, forces, work
C 5.218 -2.709 -4.441 -0.074 0.145 0.194 0.0743 -0.0441 -0.1276 0.0183
S 2.762 -2.599 -2.669 0.087 0.174 -0.209 -0.1079 0.0013 0.0740 0.0123
C 2.768 0.607 -1.470 -0.139 0.248 -0.042 0.0876 -0.1243 -0.2053 0.0172
C 1.970 1.085 0.552 0.126 -0.127 -0.151 -0.1246 0.1267 0.2818 0.0372
C 0.570 -0.493 2.587 0.031 -0.037 0.064 -0.0069 -0.0247 -0.0156 0.0001
C -0.485 0.485 4.939 0.014 -0.088 -0.006 -0.0286 0.0557 -0.0416 0.0025
C -2.610 -0.477 3.111 -0.309 -0.123 0.151 0.1002 0.1298 -0.0185 0.0249
S -4.376 1.980 1.573 -0.183 0.090 0.150 0.1661 -0.0665 -0.0777 0.0240
C -4.141 0.942 -1.733 0.105 0.121 0.001 -0.0740 -0.0084 0.0476 0.0044
O -6.679 1.664 2.570 0.021 -0.012 0.145 -0.1521 0.0010 0.0475 -0.0018
O -2.915 4.194 1.625 -0.003 -0.086 0.143 0.0081 0.0415 0.0119 0.0009
H 7.009 -2.774 -3.452 -0.067 -0.119 0.188 0.0058 0.0030 -0.0044 0.0008
H 5.155 -1.252 -6.060 0.060 0.125 -0.011 0.0097 -0.0200 0.0243 0.0011
H 5.027 -4.839 -5.657 -0.206 -0.155 -0.091 0.0084 0.0624 0.0366 0.0074
H 3.918 1.597 -2.667 0.037 -0.043 0.026 0.0189 0.0403 -0.0256 0.0008
H 1.962 3.305 1.198 0.047 0.093 0.092 0.0035 -0.0557 -0.0157 0.0032
H 1.197 -2.485 2.894 -0.066 -0.114 0.326 -0.0028 0.0174 -0.0164 0.0036
H -0.580 -0.478 6.575 -0.235 0.061 -0.072 0.0139 -0.0380 0.0524 0.0047
H -0.358 2.561 5.308 0.044 -0.038 0.129 -0.0077 -0.0189 -0.0104 0.0005
H -3.116 -2.244 3.086 0.176 -0.133 -0.178 -0.0407 -0.0912 0.0071 -0.0019
H -5.386 2.085 -2.808 0.050 -0.059 -0.046 -0.0052 0.0172 -0.0128 0.0003
H -2.429 0.607 -2.496 -0.098 -0.217 -0.022 0.0654 0.0081 -0.0159 0.0039
H -4.987 -0.900 -1.771 0.081 0.161 0.010 -0.0113 -0.0128 0.0042 0.0015

Sum of the work: 0.1660 hartree. Energy above the relaxed shape: 0.1705 hartree

## N#C[C@H]1CC[C@@H](Oc2ccccc2)C1=O

26
positions, displacements, forces, work
N 5.436 -5.811 -0.372 0.000 0.000 0.000 0.0002 0.0006 0.0005 0.0000
C 5.127 -3.936 0.706 0.000 0.000 0.000 -0.0006 -0.0014 -0.0005 0.0000
C 4.751 -1.543 2.009 0.000 0.000 0.000 -0.0299 -0.0208 0.0067 0.0000
C 5.137 0.719 0.448 -0.398 -0.093 -0.054 0.1692 0.0384 0.0216 0.0360
C 3.739 2.865 1.486 0.000 0.000 0.000 -0.0373 0.0083 0.0029 0.0000
C 1.212 1.531 1.680 0.000 0.000 0.000 -0.0178 0.0082 0.0082 0.0000
O 0.335 1.224 -0.837 0.000 0.000 0.000 0.0001 0.0006 0.0007 0.0000
C -2.141 0.542 -1.227 0.000 0.000 0.000 -0.0001 0.0000 0.0004 0.0000
C -2.942 0.685 -3.730 0.000 0.000 0.000 -0.0002 -0.0001 -0.0006 0.0000
C -5.410 0.057 -4.339 0.000 0.000 0.000 -0.0001 0.0001 -0.0003 0.0000
C -7.091 -0.711 -2.465 0.000 0.000 0.000 0.0000 -0.0001 0.0003 0.0000
C -6.265 -0.857 0.018 0.000 0.000 0.000 -0.0001 0.0000 -0.0002 0.0000
C -3.785 -0.241 0.663 0.000 0.000 0.000 -0.0004 0.0000 0.0005 0.0000
C 1.954 -1.079 2.715 0.000 0.000 0.000 -0.0086 -0.0113 0.0109 0.0000
O 0.668 -2.490 3.937 0.000 0.000 0.000 -0.0029 0.0012 0.0005 0.0000
H 5.766 -1.625 3.808 0.000 0.000 0.000 0.0024 0.0060 -0.0037 0.0000
H 5.200 0.495 -1.499 0.000 0.000 0.000 -0.0165 -0.0080 -0.0336 0.0000
H 7.516 1.276 0.768 0.000 0.000 0.000 -0.0604 -0.0146 -0.0118 0.0000
H 4.316 3.489 3.366 0.000 0.000 0.000 0.0041 -0.0045 -0.0018 0.0000
H 3.631 4.502 0.251 0.000 0.000 0.000 0.0006 -0.0011 -0.0007 0.0000
H -0.190 2.470 2.859 0.000 0.000 0.000 -0.0022 -0.0016 0.0000 0.0000
H -1.614 1.294 -5.156 0.000 0.000 0.000 -0.0001 0.0000 0.0000 0.0000
H -6.023 0.173 -6.284 0.000 0.000 0.000 0.0000 0.0000 0.0001 0.0000
H -9.014 -1.202 -2.940 0.000 0.000 0.000 0.0002 0.0001 -0.0001 0.0000
H -7.543 -1.476 1.486 0.000 0.000 0.000 0.0001 0.0001 0.0000 0.0000
H -3.163 -0.445 2.594 0.000 0.000 0.000 0.0001 0.0000 -0.0001 0.0000

Sum of the work: 0.0360 hartree. Energy above the relaxed shape: 0.0410 hartree

## N#C[C@H](CN)Cc1ccc(C(F)(F)F)cc1

27
positions, displacements, forces, work
N -0.455 -4.836 -7.939 -0.018 -0.011 -0.032 -0.0077 -0.0211 -0.0282 -0.0006
C 0.085 -3.610 -6.248 0.054 -0.080 -0.040 0.0130 0.0377 0.0554 0.0023
C 0.710 -1.986 -3.900 0.101 -0.001 0.077 -0.0333 -0.0175 -0.0359 0.0031
C 2.500 -3.518 -2.181 0.046 -0.092 0.092 -0.0125 0.0632 -0.0153 0.0039
N 1.302 -5.749 -1.401 0.022 -0.024 -0.084 0.0118 -0.0367 0.0440 0.0013
C -1.894 -1.248 -2.646 -0.021 0.013 -0.008 0.0320 -0.0394 0.0212 0.0007
C -1.434 0.417 -0.430 -0.028 -0.043 0.000 0.0104 0.0424 -0.0146 0.0011
C -1.215 -0.492 1.948 0.037 0.014 -0.069 0.0032 0.0702 0.0370 0.0007
C -0.788 1.172 4.101 -0.038 0.097 0.048 -0.0009 -0.0617 -0.0311 0.0037
C -0.393 3.605 3.687 -0.003 -0.040 0.041 0.0053 0.0749 -0.0049 0.0016
C 0.158 5.455 5.917 0.088 0.081 0.075 -0.0634 -0.0178 -0.0727 0.0062
F 1.290 4.235 7.604 0.051 0.041 -0.142 0.0377 -0.0229 0.0634 0.0040
F -2.161 6.196 6.834 -0.064 -0.103 0.058 0.0213 0.0091 -0.0001 0.0012
F 1.494 7.446 5.218 0.001 0.085 0.022 -0.0024 0.0089 0.0039 -0.0004
C -0.610 4.657 1.231 -0.064 0.017 0.012 0.0056 -0.0251 0.0020 0.0004
C -1.005 3.118 -0.815 0.046 0.072 -0.013 -0.0122 -0.0335 -0.0115 0.0014
H 1.546 -0.298 -4.729 -0.004 -0.026 -0.090 0.0077 0.0009 0.0074 0.0004
H 4.165 -3.625 -3.311 -0.034 0.124 0.023 0.0217 -0.0106 -0.0030 0.0011
H 2.856 -2.113 -0.645 -0.053 0.101 0.028 0.0009 -0.0218 -0.0019 0.0012
H 1.058 -7.058 -2.806 0.011 -0.067 -0.072 0.0067 0.0077 0.0089 0.0005
H 2.355 -6.515 0.124 -0.060 0.040 0.147 -0.0227 0.0053 -0.0317 0.0015
H -2.683 -3.084 -1.976 0.115 -0.099 0.035 -0.0002 0.0161 -0.0071 0.0009
H -3.083 -0.378 -3.974 0.025 -0.041 0.031 -0.0162 0.0094 -0.0193 0.0007
H -1.493 -2.317 2.394 0.019 0.195 0.081 -0.0091 -0.0649 0.0080 0.0061
H -0.624 0.303 5.912 0.004 -0.012 -0.031 -0.0003 -0.0010 0.0103 0.0002
H -0.320 6.598 0.996 -0.050 -0.041 0.081 0.0035 0.0256 -0.0037 0.0008
H -1.079 3.759 -2.813 0.101 -0.064 -0.122 0.0001 0.0027 0.0195 0.0013

Sum of the work: 0.0450 hartree. Energy above the relaxed shape: 0.0447 hartree

## CSc1cccnc1-c1ccc([N+](=O)[O-])cc1

27
positions, displacements, forces, work
C 6.009 4.382 0.437 0.000 0.000 0.000 0.0003 0.0002 0.0005 0.0000
S 2.836 3.191 0.641 0.000 0.000 0.000 0.0003 0.0005 0.0003 0.0000
C 2.922 0.596 -1.442 0.000 0.000 0.000 0.0001 -0.0001 -0.0002 0.0000
C 4.974 0.094 -3.017 0.000 0.000 0.000 -0.0006 -0.0005 -0.0001 0.0000
C 4.959 -2.058 -4.515 0.000 0.000 0.000 -0.0002 0.0004 0.0005 0.0000
C 2.905 -3.676 -4.370 0.000 0.000 0.000 -0.0002 0.0003 0.0004 0.0000
N 0.917 -3.226 -2.888 0.000 0.000 0.000 0.0001 0.0001 0.0000 0.0000
C 0.887 -1.128 -1.484 0.000 0.000 0.000 0.0003 -0.0003 -0.0004 0.0000
C -1.419 -0.791 0.075 0.000 0.000 0.000 0.0009 0.0014 -0.0010 0.0000
C -2.732 1.495 0.134 0.000 0.000 0.000 0.0158 0.0393 -0.0272 0.0000
C -4.920 1.742 1.562 0.000 0.000 0.000 0.0006 0.0017 -0.0010 0.0000
C -5.757 -0.326 2.931 0.000 0.000 0.000 0.0003 0.0000 -0.0002 0.0000
N -8.059 -0.072 4.459 0.000 0.000 0.000 -0.0001 -0.0003 0.0002 0.0000
O -9.118 1.980 4.468 0.000 0.000 0.000 0.0000 -0.0001 0.0000 0.0000
O -8.775 -1.930 5.630 0.000 0.000 0.000 0.0001 0.0004 -0.0001 0.0000
C -4.507 -2.629 2.898 0.000 0.000 0.000 0.0002 -0.0003 0.0001 0.0000
C -2.339 -2.850 1.447 0.000 0.000 0.000 -0.0005 0.0003 0.0001 0.0000
H 6.419 5.162 -1.419 0.000 0.000 0.000 -0.0001 0.0001 -0.0002 0.0000
H 6.100 5.895 1.826 0.000 0.000 0.000 -0.0001 -0.0004 -0.0003 0.0000
H 7.383 2.934 0.929 0.000 0.000 0.000 0.0000 -0.0001 0.0000 0.0000
H 6.578 1.350 -3.073 0.000 0.000 0.000 0.0002 0.0001 0.0000 0.0000
H 6.525 -2.478 -5.752 0.000 0.000 0.000 0.0004 -0.0001 -0.0002 0.0000
H 2.834 -5.396 -5.470 0.000 0.000 0.000 0.0001 -0.0002 -0.0002 0.0000
H -2.005 3.241 -1.076 0.067 0.158 -0.111 -0.0177 -0.0425 0.0293 0.0056
H -5.971 3.486 1.620 0.000 0.000 0.000 -0.0002 0.0000 0.0000 0.0000
H -5.236 -4.190 3.986 0.000 0.000 0.000 0.0000 0.0000 0.0000 0.0000
H -1.339 -4.627 1.353 0.000 0.000 0.000 0.0000 0.0000 -0.0001 0.0000

Sum of the work: 0.0056 hartree. Energy above the relaxed shape: 0.0062 hartree